# Computed geometry (isolated molecules, Å, at the energy minimum)

## C#C[C@@]1(NC(=O)CN)[C@@H](F)C[C@@H]2CCC[C@@H]3CCC[C@@H](NO)[C@]321, C17H26FN3O2

Rotational constants (GHz): 0.343, 0.254, 0.227

49
C#C[C@@]1(NC(=O)CN)[C@@H](F)C[C@@H]2CCC[C@@H]3CCC[C@@H](NO)[C@]321
C 1.501 -3.231 -0.395
C 0.745 -2.293 -0.350
C -0.192 -1.153 -0.358
N -0.190 -0.682 -1.738
C -1.222 -0.278 -2.510
O -2.368 -0.059 -2.153
C -0.823 -0.029 -3.962
N 0.467 -0.611 -4.319
C -1.558 -1.695 0.094
F -1.900 -2.829 -0.619
C -1.360 -1.965 1.562
C -0.524 -0.772 2.064
C -1.394 0.233 2.820
C -2.441 0.884 1.917
C -1.811 1.521 0.656
C -0.297 1.334 0.626
C 0.380 2.084 -0.522
C 1.902 2.025 -0.411
C 2.418 0.607 -0.170
C 1.714 -0.066 1.010
N 2.008 0.589 2.293
O 3.419 0.406 2.541
C 0.183 -0.130 0.809
H 2.164 -4.060 -0.422
H 0.657 -0.826 -2.271
H -0.767 1.054 -4.077
H -1.663 -0.372 -4.569
H 0.889 -0.111 -5.087
H 0.359 -1.572 -4.610
H -2.325 -0.956 -0.106
H -0.815 -2.902 1.668
H -2.308 -2.061 2.091
H 0.250 -1.127 2.742
H -1.889 -0.287 3.643
H -0.758 0.993 3.276
H -3.177 0.133 1.628
H -2.989 1.635 2.486
H -2.006 2.595 0.646
H -2.260 1.124 -0.253
H 0.061 1.830 1.535
H 0.057 1.693 -1.484
H 0.051 3.126 -0.485
H 2.224 2.670 0.414
H 2.367 2.440 -1.306
H 2.278 -0.000 -1.066
H 3.490 0.623 0.031
H 2.091 -1.079 1.130
H 1.943 1.593 2.173
H 3.419 -0.044 3.388

## C#C[C@@]1(NC(=O)CN)[C@@H](F)C[C@@H]2CCC[C@H]3CCC[C@H](NO)[C@@]321, C17H26FN3O2

Rotational constants (GHz): 0.367, 0.245, 0.237

49
C#C[C@@]1(NC(=O)CN)[C@@H](F)C[C@@H]2CCC[C@H]3CCC[C@H](NO)[C@@]321
C 2.566 -0.936 2.038
C 1.822 -0.266 1.368
C 0.864 0.577 0.636
N -0.022 1.096 1.679
C -0.755 2.229 1.732
O -0.908 3.055 0.845
C -1.480 2.413 3.063
N -0.999 1.527 4.117
C 1.629 1.738 -0.092
F 2.792 2.042 0.603
C 1.931 1.263 -1.516
C 1.490 -0.193 -1.479
C 1.399 -1.102 -2.692
C 1.374 -2.568 -2.186
C 0.886 -2.698 -0.727
C -0.221 -1.687 -0.447
C -1.044 -1.913 0.810
C -2.175 -0.864 0.906
C -2.315 -0.001 -0.356
C -1.034 0.557 -1.040
N -1.324 0.399 -2.476
O -0.645 1.418 -3.228
C 0.235 -0.219 -0.583
H 3.234 -1.531 2.611
H -0.047 0.576 2.545
H -2.529 2.191 2.866
H -1.417 3.478 3.295
H -0.199 1.926 4.588
H -1.711 1.374 4.815
H 1.013 2.630 -0.071
H 2.995 1.375 -1.718
H 1.368 1.857 -2.229
H 2.255 -0.673 -0.858
H 2.258 -0.948 -3.346
H 0.498 -0.904 -3.269
H 0.725 -3.160 -2.833
H 2.372 -3.000 -2.266
H 1.711 -2.573 -0.027
H 0.495 -3.705 -0.568
H -0.910 -1.807 -1.293
H -1.462 -2.921 0.783
H -0.403 -1.867 1.693
H -3.132 -1.363 1.062
H -2.025 -0.232 1.776
H -2.983 0.838 -0.150
H -2.820 -0.618 -1.106
H -0.934 1.620 -0.819
H -2.297 0.659 -2.599
H -0.124 0.913 -3.858

## C#C[C@@]1(NC(=O)CN)[C@@H](F)C[C@H]2CCC[C@H]3CCC[C@@H](NO)[C@]321, C17H26FN3O2

Rotational constants (GHz): 0.373, 0.236, 0.232

49
C#C[C@@]1(NC(=O)CN)[C@@H](F)C[C@H]2CCC[C@H]3CCC[C@@H](NO)[C@]321
C 2.489 -1.925 1.792
C 1.580 -1.614 1.065
C 0.513 -1.299 0.110
N 1.184 -1.251 -1.193
C 0.809 -1.748 -2.390
O -0.234 -2.329 -2.645
C 1.826 -1.486 -3.498
N 3.123 -1.032 -3.007
C -0.581 -2.422 0.152
F -0.637 -2.934 1.449
C -1.909 -1.752 -0.191
C -1.527 -0.319 -0.530
C -2.608 0.736 -0.636
C -1.965 2.055 -1.065
C -0.766 2.423 -0.193
C 0.303 1.317 -0.155
C 1.580 1.748 0.580
C 1.571 1.475 2.094
C 0.168 1.246 2.636
C -0.590 0.109 1.931
N -2.006 0.062 2.344
O -2.525 1.395 2.544
C -0.325 0.023 0.381
H 3.278 -2.186 2.454
H 2.094 -0.810 -1.213
H 1.389 -0.708 -4.123
H 1.860 -2.396 -4.100
H 3.730 -1.816 -2.811
H 3.588 -0.457 -3.693
H -0.313 -3.246 -0.498
H -2.548 -1.790 0.689
H -2.395 -2.251 -1.026
H -1.087 -0.359 -1.532
H -3.142 0.847 0.303
H -3.341 0.420 -1.382
H -2.698 2.863 -1.048
H -1.630 1.954 -2.103
H -0.301 3.333 -0.579
H -1.119 2.650 0.813
H 0.572 1.130 -1.200
H 2.438 1.238 0.135
H 1.732 2.812 0.390
H 2.023 2.313 2.625
H 2.184 0.603 2.309
H -0.407 2.164 2.563
H 0.217 1.001 3.700
H -0.213 -0.825 2.348
H -2.002 -0.311 3.287
H -3.383 1.349 2.118

## C#CC1(NC(=O)NC2(OCC)CCCCC2)CNNC1, C14H24N4O2

Rotational constants (GHz): 0.528, 0.232, 0.195

44
C#CC1(NC(=O)NC2(OCC)CCCCC2)CNNC1
C -4.207 -0.449 0.901
C -3.119 -0.939 1.074
C -1.803 -1.540 1.295
N -0.827 -0.631 0.702
C 0.511 -0.796 0.854
O 1.014 -1.711 1.495
N 1.298 0.179 0.272
C 0.939 1.049 -0.838
O -0.202 1.828 -0.495
C -0.053 2.718 0.610
C -1.436 3.163 1.018
C 0.516 0.278 -2.089
C 1.666 -0.533 -2.673
C 2.850 0.368 -3.007
C 3.304 1.140 -1.775
C 2.151 1.925 -1.150
C -1.578 -1.831 2.813
N -1.140 -3.220 2.921
N -1.750 -3.907 1.818
C -1.722 -2.976 0.694
H -5.167 -0.022 0.748
H -1.150 0.220 0.267
H 2.275 -0.016 0.405
H 0.453 2.203 1.430
H 0.555 3.576 0.314
H -1.374 3.866 1.847
H -1.939 3.651 0.185
H -2.039 2.312 1.333
H 0.167 1.013 -2.817
H -0.330 -0.364 -1.844
H 1.323 -1.058 -3.564
H 1.977 -1.298 -1.956
H 3.676 -0.219 -3.409
H 2.552 1.077 -3.785
H 4.109 1.831 -2.028
H 3.725 0.439 -1.047
H 1.811 2.693 -1.849
H 2.483 2.428 -0.241
H -2.527 -1.718 3.336
H -0.844 -1.156 3.245
H -0.146 -3.235 2.720
H -2.708 -4.086 2.094
H -2.531 -3.179 -0.003
H -0.766 -3.070 0.181

## C#C[C@@]1(NC(C)=O)C[C@@H]2CCC[C@@H]2C[C@@H]1C(F)F, C14H19F2NO

Rotational constants (GHz): 0.465, 0.411, 0.297

37
C#C[C@@]1(NC(C)=O)C[C@@H]2CCC[C@@H]2C[C@@H]1C(F)F
C 2.756 0.890 2.776
C 1.930 0.625 1.939
C 0.882 0.307 0.952
N 1.156 0.992 -0.311
C 2.278 0.779 -1.057
C 2.412 1.674 -2.266
O 3.094 -0.088 -0.805
C 0.812 -1.225 0.789
C -0.393 -1.746 0.013
C -0.406 -1.588 -1.509
C -1.833 -2.006 -1.874
C -2.712 -1.541 -0.687
C -1.736 -1.135 0.437
C -1.629 0.382 0.565
C -0.487 0.786 1.493
C -0.515 2.262 1.822
F -1.636 2.550 2.531
F -0.582 3.020 0.679
H 3.506 1.111 3.495
H 0.640 1.835 -0.490
H 3.430 2.051 -2.305
H 2.241 1.073 -3.157
H 1.712 2.508 -2.263
H 0.774 -1.629 1.803
H 1.744 -1.563 0.342
H -0.446 -2.822 0.211
H 0.358 -2.194 -1.996
H -0.228 -0.550 -1.788
H -2.163 -1.588 -2.824
H -1.880 -3.091 -1.967
H -3.376 -2.341 -0.361
H -3.345 -0.698 -0.963
H -2.051 -1.536 1.404
H -2.567 0.786 0.950
H -1.480 0.827 -0.421
H -0.612 0.282 2.455
H 0.348 2.602 2.389